# Weakest bonds, computed (gas phase, 298.15 K, ±2 kJ/mol)

| molecule | weakest bond | bond dissociation enthalpy (kJ/mol) |
| --- | --- | --- |
| OOC1CCCC1c1ccccc1 | O-O | 186 |
| CN(CCO)[N+](=O)[O-] | N-N | 192 |
| CC#CCO[N+](=O)[O-] | N-O | 172 |
| COOCC(=O)NCC(F)(F)F | O-O | 162 |
| CN(CC1CC1)[N+](=O)[O-] | N-N | 200 |